Cactus cut from calcium oxide, Ca17O17, calculated:

Root-mean-square spreads of the atoms along three axes (Å): as cut 3.9 × 2.9 × 1.1, relaxed 3.8 × 2.1 × 1.2

Energy released: 24.3 eV, ±2%


Chair cut from silicon, H16Si11, heated, 1.5 ps at each temperature:

| temperature (K) | bonds left from before heating | pieces | outcome |
| --- | --- | --- | --- |
| 300 | 100% | 1 | holds its shape |
| 700 | 100% | 1 | holds its shape |
| 1100 | 100% | 1 | bends but holds |
| 1600 | 100% | 1 | bends but holds |
| 2200 | 100% | 1 | bends but holds |

Relaxed (Å):
Si (-4.01, -1.27, 3.94); Si (-2.85, -2.79, 5.28); Si (-2.45, 0.13, 2.94); Si (-1.45, -3.99, 3.87); Si (-0.95, -0.88, 1.45); Si (-0.71, 0.88, 4.32); Si (0.01, -2.49, 2.85); Si (0.11, 2.43, 2.77); Si (0.92, -0.85, 4.26); Si (0.77, 0.75, 1.28); Si (2.46, -0.08, 2.68); H (-4.78, -2.02, 2.91); H (-4.96, -0.47, 4.74); H (-2.03, -2.03, 6.25); H (-3.77, -3.68, 6.03); H (-3.11, 1.31, 2.33); H (-2.26, -4.70, 2.85); H (-0.66, -5.00, 4.62); H (-1.50, -1.35, 0.16); H (-1.06, 1.35, 5.68); H (1.12, -3.20, 2.17); H (1.28, 3.22, 3.22); H (-0.95, 3.34, 2.29); H (1.42, -1.28, 5.58); H (1.13, 1.14, -0.10); H (3.35, 1.01, 3.13); H (3.27, -1.19, 2.13)


Cross cut from magnesium oxide, Mg24O24:

Root-mean-square spreads of the atoms along three axes (Å): as cut 2.8 × 2.7 × 2.5, relaxed 3.0 × 2.3 × 1.8

Energy released: 48.2 eV, ±2%

As cut (Å):
O (-6.24, 0.02, 0.03); O (-4.14, -0.01, -2.09); Mg (-4.17, -0.03, -0.03); O (-4.13, 2.08, -0.02); O (-2.06, -4.15, -0.00); Mg (-2.07, -2.08, -0.02); O (-2.03, -0.00, -4.16); Mg (-2.04, -0.01, -2.07); O (-2.07, 0.03, -0.04); Mg (-2.10, -0.00, 2.07); O (-2.09, -0.01, 4.16); Mg (-2.09, -0.03, 6.26); Mg (-2.08, 2.11, -0.00); O (-2.08, 4.16, 0.01); Mg (-2.11, 6.21, 0.02); Mg (0.01, -6.22, -2.09); O (-0.02, -6.27, 0.01); O (-0.03, -4.17, -2.05); Mg (0.00, -4.16, 0.04); Mg (-0.01, -2.07, -2.08); O (-0.02, -2.07, -0.00); O (0.01, 0.01, -6.26); Mg (0.03, 0.01, -4.12); O (0.01, 0.00, -2.08); Mg (0.01, -0.03, 0.01); O (0.04, -0.02, 2.07); Mg (0.00, -0.02, 4.15); O (-0.01, -0.02, 6.26); Mg (0.00, 2.10, -6.21); O (0.00, 2.12, -4.16); Mg (-0.03, 2.07, -2.10); O (-0.02, 2.12, 0.03); Mg (-0.04, 2.11, 2.11); O (-0.04, 2.09, 4.15); Mg (-0.01, 2.13, 6.21); O (-0.05, 4.16, -2.09); Mg (-0.00, 4.15, 0.00); Mg (-0.01, 6.22, -2.09); O (-0.01, 6.24, -0.03); Mg (2.08, -0.04, -2.07); O (2.10, 0.01, -0.03); Mg (2.06, 2.08, -0.01); O (4.18, 0.00, -2.07); Mg (4.17, 0.01, 0.02); O (4.17, 2.06, -0.01); Mg (6.23, -0.03, -2.08); O (6.25, -0.02, 0.02); Mg (6.26, 2.09, -0.01)

Relaxed (Å):
O -2.04 -1.56 1.23
O -3.90 -1.82 -0.94
Mg -3.73 -0.53 0.47
O -3.63 0.74 1.90
O -1.21 -3.88 -1.43
Mg -2.39 -2.73 -0.26
O -2.13 -1.31 -3.78
Mg -2.89 -0.69 -2.12
O -2.51 0.67 -0.74
Mg -2.16 -0.26 2.65
O -1.10 -0.46 4.26
Mg -1.41 0.01 6.00
Mg -2.66 1.97 0.76
O -1.81 3.67 1.00
Mg -0.36 4.30 -0.06
Mg 2.70 -2.05 -2.34
O 2.30 -2.57 -0.48
O 0.95 -2.53 -2.97
Mg 0.59 -3.13 -1.13
Mg -1.02 -2.67 -3.12
O -0.89 -1.71 -1.30
O -1.60 1.50 -5.98
Mg -1.43 0.07 -4.85
O 0.23 0.69 -3.91
Mg -0.96 -0.24 0.11
O -0.69 0.99 1.73
Mg 0.35 0.51 3.41
O -0.91 1.45 6.96
Mg -0.14 2.29 -5.22
O 1.41 3.16 -4.63
Mg 2.02 1.50 -3.72
O 0.93 3.32 1.03
Mg -0.52 2.98 2.30
O 0.22 2.42 4.00
Mg -0.16 2.58 5.77
O 2.54 2.61 -2.13
Mg 2.25 3.50 -0.38
Mg 1.53 4.04 -2.98
O 0.96 4.76 -1.33
Mg 0.59 -0.50 -2.44
O 1.01 0.09 -0.48
Mg 1.18 1.41 0.98
O 2.74 -0.20 -2.73
Mg 1.96 -1.18 0.75
O 1.94 0.01 2.30
Mg 2.87 0.97 -1.22
O 3.15 1.77 0.49
Mg 3.65 1.03 2.18


Ring cut from silicon, H84Si50, heated, 1.5 ps at each temperature:

{"temperature (K)": "300", "bonds left from before heating": "100%", "pieces": "1", "outcome": "holds its shape"}
{"temperature (K)": "700", "bonds left from before heating": "100%", "pieces": "1", "outcome": "holds its shape"}
{"temperature (K)": "1100", "bonds left from before heating": "100%", "pieces": "1", "outcome": "bends but holds"}
{"temperature (K)": "1600", "bonds left from before heating": "100%", "pieces": "1", "outcome": "holds its shape"}
{"temperature (K)": "2200", "bonds left from before heating": "99%", "pieces": "1", "outcome": "holds its shape"}


Skateboard cut from copper, Cu50:

Root-mean-square spreads of the atoms along three axes (Å): as cut 3.8 × 3.3 × 1.6, relaxed 2.8 × 2.2 × 1.8

Energy released: 18.5 eV, error not measured

As cut (Å):
Cu (-5.42, -5.43, 0.01); Cu (-5.37, -3.57, -1.73); Cu (-5.38, -1.81, -0.00); Cu (-5.35, -0.03, 1.82); Cu (-5.38, 1.81, -0.00); Cu (-5.40, 3.63, -1.77); Cu (-5.39, 5.37, 0.01); Cu (-3.62, -7.15, 0.01); Cu (-3.58, -5.38, -1.81); Cu (-3.58, -3.59, -3.61); Cu (-3.57, -3.58, 0.02); Cu (-3.61, -1.81, -1.80); Cu (-3.61, -1.78, 1.76); Cu (-3.63, 0.01, -0.01); Cu (-3.58, 1.80, -1.80); Cu (-3.59, 1.80, 1.79); Cu (-3.58, 3.61, -3.62); Cu (-3.58, 3.64, -0.00); Cu (-3.57, 5.39, -1.78); Cu (-1.80, -3.58, -1.77); Cu (-1.82, -1.78, 0.01); Cu (-1.82, -0.03, 1.80); Cu (-1.81, 1.80, -0.04); Cu (-1.81, 3.58, -1.76); Cu (-0.00, -1.80, 1.80); Cu (0.01, 0.00, 0.00); Cu (-0.01, 1.81, 1.81); Cu (1.76, -3.61, -1.80); Cu (1.82, -1.80, 0.01); Cu (1.79, -0.02, 1.81); Cu (1.80, 1.83, 0.02); Cu (1.77, 3.57, -1.78); Cu (3.57, -7.20, 0.01); Cu (3.63, -5.40, -1.76); Cu (3.58, -3.61, -3.60); Cu (3.62, -3.61, -0.00); Cu (3.60, -1.80, -1.79); Cu (3.55, -1.78, 1.80); Cu (3.61, 0.00, 0.01); Cu (3.60, 1.80, -1.80); Cu (3.58, 1.83, 1.81); Cu (3.58, 3.62, -3.59); Cu (3.63, 3.60, 0.02); Cu (3.63, 5.38, -1.78); Cu (5.38, -5.43, 0.03); Cu (5.37, -3.60, -1.82); Cu (5.38, -1.78, -0.01); Cu (5.40, 0.04, 1.79); Cu (5.36, 1.79, 0.01); Cu (5.38, 3.61, -1.85)

Relaxed (Å):
Cu -4.26 -0.89 -2.99
Cu -2.46 -1.06 -1.43
Cu -4.61 -1.23 -0.41
Cu -3.99 -1.16 2.02
Cu -4.84 0.88 0.82
Cu -3.80 0.94 -1.45
Cu -4.71 3.12 -1.51
Cu -3.69 -3.06 -1.90
Cu -2.14 -2.06 -3.67
Cu 0.26 -3.00 -3.53
Cu -2.72 -2.70 0.36
Cu -0.37 -0.91 -2.48
Cu -1.65 -1.88 2.27
Cu -2.48 0.10 0.72
Cu -1.04 1.00 -1.04
Cu -3.08 1.27 2.61
Cu -2.11 0.57 -3.34
Cu -3.23 2.57 0.27
Cu -2.32 2.81 -2.07
Cu -1.23 -3.19 -1.56
Cu -0.37 -1.02 0.21
Cu -0.62 0.26 2.56
Cu -1.19 2.33 1.39
Cu -1.44 4.18 -0.17
Cu 0.77 -1.94 2.29
Cu 0.82 1.12 0.77
Cu 0.77 2.33 2.87
Cu 0.77 -4.59 -1.40
Cu -0.21 -3.45 0.65
Cu 1.90 0.16 2.87
Cu 0.82 3.56 0.67
Cu 0.10 3.01 -1.63
Cu 3.03 -5.32 -1.15
Cu 2.59 -3.43 -2.70
Cu 1.82 -1.06 -3.52
Cu 2.53 -3.42 0.37
Cu 1.13 -2.25 -1.23
Cu 3.21 -2.08 2.50
Cu 2.27 -0.96 0.65
Cu 1.46 0.23 -1.33
Cu 2.85 2.15 1.47
Cu -0.32 -0.74 -4.81
Cu 2.34 2.49 -0.94
Cu 0.40 1.23 -3.30
Cu 4.50 -3.42 -1.21
Cu 3.47 -1.29 -1.73
Cu 4.57 -1.68 0.44
Cu 4.16 0.14 1.99
Cu 3.85 0.70 -0.37
Cu 3.10 1.00 -2.81


Snake cut from copper, Cu30:

Root-mean-square spreads of the atoms along three axes (Å): as cut 6.3 × 2.2 × 1.0, relaxed 2.7 × 2.2 × 1.2

Energy released: 15.1 eV, error not measured